Reaction enthalpies from bond strengths (computed, isolated molecules, 298.15 K, bond dissociation enthalpies in kcal/mol, from a machine-learned potential, ±0.5 kcal/mol):

COc1cncc(C(C)C)c1 + methane (C) → dimethyl ether (COC) + 3-isopropylpyridine (CC(C)c1cccnc1): ΔH 9.7 kcal/mol
  broken: O-C in COc1cncc(C(C)C)c1 101.3, C-H in methane (C) 104.7
  formed: O-C in dimethyl ether (COC) 83.5, C-H in 3-isopropylpyridine (CC(C)c1cccnc1) 112.8